Bond lengths and angles (computed, gas phase, atoms numbered as in the SMILES, hydrogens last)

CS(=O)(=O)CC(=O)C(=O)CBr

bond: length (Å)
C1-S2: 1.763
S2=O3: 1.434
S2=O4: 1.429
S2-C5: 1.791
C5-C6: 1.507
C6=O7: 1.208
C6-C8: 1.535
C8=O9: 1.206
C8-C10: 1.503
C10-Br11: 1.942

angle: value (degrees)
C1-S2-O3: 108.3
C1-S2-O4: 108.7
C1-S2-C5: 103.5
O3-S2-O4: 120.7
O3-S2-C5: 106.4
O4-S2-C5: 107.8
S2-C5-C6: 108.4
C5-C6-O7: 123.1
C5-C6-C8: 116.2
O7-C6-C8: 120.6
C6-C8-O9: 120.2
C6-C8-C10: 116.3
O9-C8-C10: 123.5
C8-C10-Br11: 106.9

CS(=O)(=O)CC(=O)C(=O)CC(F)(F)F

bond: length (Å)
C1-S2: 1.763
S2=O3: 1.437
S2=O4: 1.428
S2-C5: 1.790
C5-C6: 1.507
C6=O7: 1.208
C6-C8: 1.534
C8=O9: 1.205
C8-C10: 1.505
C10-C11: 1.506
C11-F12: 1.330
C11-F13: 1.334
C11-F14: 1.340

angle: value (degrees)
C1-S2-O3: 108.2
C1-S2-O4: 108.9
C1-S2-C5: 103.3
O3-S2-O4: 120.7
O3-S2-C5: 105.7
O4-S2-C5: 108.7
S2-C5-C6: 106.4
C5-C6-O7: 123.5
C5-C6-C8: 115.7
O7-C6-C8: 120.8
C6-C8-O9: 119.2
C6-C8-C10: 114.9
O9-C8-C10: 125.9
C8-C10-C11: 114.0

CS(=O)(=O)CC(=O)C(=O)CC(N)=O

bond: length (Å)
C1-S2: 1.760
S2=O3: 1.437
S2=O4: 1.430
S2-C5: 1.789
C5-C6: 1.507
C6=O7: 1.207
C6-C8: 1.533
C8=O9: 1.207
C8-C10: 1.508
C10-C11: 1.525
C11-N12: 1.355
C11=O13: 1.215

angle: value (degrees)
C1-S2-O3: 108.5
C1-S2-O4: 109.1
C1-S2-C5: 103.9
O3-S2-O4: 120.3
O3-S2-C5: 106.5
O4-S2-C5: 107.4
S2-C5-C6: 110.4
C5-C6-O7: 123.3
C5-C6-C8: 116.4
O7-C6-C8: 120.2
C6-C8-O9: 119.2
C6-C8-C10: 116.4
O9-C8-C10: 124.5
C8-C10-C11: 108.4

CS(=O)(=O)CC(=O)C(=O)CC=O

bond: length (Å)
C1-S2: 1.763
S2=O3: 1.435
S2=O4: 1.429
S2-C5: 1.789
C5-C6: 1.507
C6=O7: 1.209
C6-C8: 1.533
C8=O9: 1.205
C8-C10: 1.505
C10-C11: 1.511
C11=O12: 1.205

angle: value (degrees)
C1-S2-O3: 108.3
C1-S2-O4: 108.6
C1-S2-C5: 103.5
O3-S2-O4: 120.7
O3-S2-C5: 106.5
O4-S2-C5: 107.9
S2-C5-C6: 108.5
C5-C6-O7: 123.2
C5-C6-C8: 116.5
O7-C6-C8: 120.2
C6-C8-O9: 120.1
C6-C8-C10: 115.5
O9-C8-C10: 124.3
C8-C10-C11: 110.4